Geometry (calculated, isolated molecules, Å, at the energy minimum):

12
C3H4F3NO
H -0.9901 -1.8948 0.4923
F 1.6575 -0.4637 -1.3058
O 0.0743 1.7770 -1.3466
H -0.7675 -0.8408 1.8795
C -1.0832 -0.8666 0.8378
H -0.5014 2.4370 -1.7385
H -2.1190 -0.5512 0.7644
C -0.2421 0.0455 0.0089
F 1.5745 -1.2678 0.6851
F 1.9577 0.8266 0.3972
N -0.8146 1.0037 -0.6107
C 1.2538 -0.2049 -0.0638
SMILES: C/C(=N/O)C(F)(F)F

27
C9H11N6P
N 2.3497 -2.9775 0.3301
N 3.2212 -3.0841 1.3702
C -1.6782 3.9746 -1.1812
C -0.3900 -0.8555 -0.5562
C -0.0694 0.4542 -0.2548
C -1.7256 -1.1158 -0.8767
H -2.0388 -2.1153 -1.1448
H 2.0528 -4.0329 -1.5026
N -2.3672 1.0692 -0.5547
H -1.6181 2.7957 2.4046
C 2.6216 -3.9332 -0.5958
N 0.5376 -1.9067 -0.6093
C 1.3700 -1.9923 0.3410
H -1.1613 3.8275 -2.1281
H 0.9463 0.7623 -0.0437
P -0.7435 3.1535 0.1658
H 1.4123 -1.3644 1.2284
H -2.6904 3.5811 -1.2545
C -1.1048 1.3924 -0.2594
C 3.9658 -4.1015 1.0015
H -2.9409 2.9866 1.2298
H -2.0171 4.4019 1.7948
N -2.6762 -0.1899 -0.8686
H -1.7092 5.0440 -0.9741
H 4.7745 -4.4595 1.6130
N 3.6365 -4.6613 -0.2040
C -1.9576 3.3468 1.5291
SMILES: CP(C)c1cc(/N=C/n2cncn2)cnn1

27
C9H11N6P
H -2.3833 1.6919 3.4001
H 1.0749 -2.8916 -0.8571
C 1.1181 0.2547 0.3268
N 0.4893 0.0037 -3.2096
H -0.1423 1.0348 5.0064
N 0.1056 -2.2566 0.8304
N 0.3161 0.3918 -4.5084
C 0.2484 0.4407 4.1806
H 2.4913 -0.1546 -3.6300
H -2.3646 1.4546 1.6526
C 0.3078 -0.0339 1.4257
H -0.1974 -0.5525 4.1969
C 0.8728 -2.0328 -0.2313
H -0.8623 -0.2954 -1.5594
P -0.1343 1.3120 2.6125
H 1.3273 0.3588 4.3023
C 1.8047 -0.2727 -2.8022
H -2.2251 0.0470 2.7332
N -1.6684 0.3391 -3.4221
N 2.2277 -0.6123 -1.6618
C 1.3955 -0.7760 -0.5519
H 1.5028 1.2530 0.1689
H -1.4548 0.8976 -5.4895
C -0.7263 -0.0174 -2.5879
C -0.9796 0.5787 -4.5792
N -0.1874 -1.2558 1.6583
C -1.9567 1.0933 2.5955
SMILES: CP(C)c1cc(/N=C\n2cncn2)cnn1

47
C15H28N2OS
H 1.8612 -4.9356 -0.0867
H -3.1420 6.3616 1.3771
C -2.7210 2.7334 0.9219
H -3.1955 5.1629 2.6968
H 1.5658 -0.1802 0.3697
H -3.1794 1.9654 0.2986
H -1.4331 3.9553 -1.1325
H 4.2919 -3.4539 -2.3741
H 0.1218 -2.0527 1.8782
H -0.0594 -4.2259 0.9642
H 0.2452 -2.9789 -1.7539
H 3.9797 -3.8023 -0.6813
H -1.9470 0.2221 1.1725
H -0.6781 2.8449 1.5842
H 0.2314 5.5621 0.7293
C -0.9122 0.3466 0.8458
H 0.7467 -5.3629 -1.3750
H 3.6094 -1.3890 -1.1162
H -1.2893 -3.7584 -0.1899
H -1.0992 -1.0689 -0.7203
H -2.9111 2.4822 1.9651
C -0.3570 -3.4316 0.2746
C 3.5078 -3.4927 -1.6183
H 2.1957 -4.3413 -2.9170
O -1.4481 5.2211 1.7433
C -0.7869 5.2683 0.4845
C 1.4503 -4.5970 -1.0440
H 1.0355 -0.3215 -1.2997
H -1.2284 6.0511 -0.1379
N -0.8458 1.5000 -0.0432
H 0.2334 3.7305 -0.6197
C -1.2014 2.7536 0.6229
H 0.1026 1.5834 -0.3887
C 1.7127 -2.1739 -0.4368
N 2.5561 -4.5343 -1.9899
H 2.4746 -1.7824 -2.4019
S -3.6360 4.2349 0.5123
C -0.5992 -2.1381 1.0600
C -2.8404 5.3560 1.6871
H -1.5894 -2.1572 1.5189
H 2.1303 -2.4373 0.5434
C 0.7212 -3.2741 -0.8100
C -0.7814 3.9201 -0.2613
C -0.4535 -0.9239 0.1517
C 2.8639 -2.1226 -1.4358
H -0.3072 0.4963 1.7567
C 1.0046 -0.8156 -0.3247
SMILES: C1C[C@H]2C[C@H](CN[C@H]3CCOCSC3)CC[C@@H]2CN1

47
C15H28N2OS
C 1.9131 1.0216 0.0018
O -2.1418 -3.0449 -4.5036
H -0.3815 0.4952 2.3235
H -2.7487 -0.5096 -1.7751
H -0.8999 -2.2091 -1.2656
H -3.0266 -1.8948 -5.8839
C 1.6635 1.0650 2.5103
C -0.0420 2.1967 1.0556
C -0.2841 2.2132 3.5785
H 0.4959 3.1484 1.1183
H 1.6308 -0.6964 1.2843
H -1.2660 -1.6619 -5.7590
H 3.2136 0.0406 1.4155
C -0.8700 -1.5378 -2.1310
H -0.2304 -3.7719 -4.7522
H 2.5271 1.9271 0.0058
H -0.3883 -0.5155 0.2896
C -2.1858 -1.8421 -5.1988
H 0.8140 -2.6093 -2.8987
H 1.3546 -0.6390 3.7763
N 1.3973 1.0292 5.0052
H -1.5002 0.6049 -0.4831
H 0.3875 2.1066 -1.0375
H 2.2344 2.0040 2.5544
H 2.9394 0.0964 3.9641
H 0.2390 3.1751 3.6141
C -2.3224 -1.2041 -2.4977
H 0.1189 -1.4638 -4.0163
C 1.8805 0.3209 3.8249
H 1.9665 1.8549 5.1497
S -2.4894 -0.3791 -4.0961
C -0.1353 -2.2266 -3.2761
H 2.2263 0.4183 -0.8496
H -0.6023 0.5204 4.8632
C 0.1878 1.4344 2.3564
H -0.2836 2.0091 5.7382
C 0.0020 1.4324 4.8585
N -0.0748 -0.3804 -1.7458
H -1.1028 2.4419 0.9496
C 2.1502 0.2671 1.3071
C 0.4487 1.4320 -0.1759
H -1.0678 -4.1783 -3.2491
H -1.3528 2.4309 3.5003
C -0.8644 -3.3730 -3.9541
H -2.9434 -2.0968 -2.5089
C -0.4604 0.2455 -0.4908
H -0.1263 0.3025 -2.4964
SMILES: C1C[C@H]2C[C@H](CN[C@@H]3CCOCSC3)CC[C@@H]2CN1

15
C7H5N3
C 0.1974 0.4010 -0.8300
C -0.1839 -0.4495 0.2285
C 0.4389 1.2660 1.7583
H -0.9922 -2.4176 0.6448
N 0.0815 -0.0046 -2.1209
C 0.7952 2.0419 0.6283
C -0.0544 0.0074 1.5570
H -0.4984 -1.5356 -3.3379
C -0.6831 -1.7219 -0.1285
H 0.5609 1.6766 2.7493
H -0.3431 -0.6331 2.3799
N 0.6894 1.6492 -0.6210
H 1.1874 3.0405 0.7779
N -0.7972 -2.1123 -1.3736
C -0.3985 -1.2078 -2.3120
SMILES: c1cnc2ncncc2c1